Calculated bonds broken and formed (gas phase, 298.15 K, bond dissociation enthalpies in kJ/mol, from a machine-learned potential, ±3 kJ/mol)

C=CCCOC(=S)Cc1ccc(C(F)(F)F)cc1 + C → CCOC(=S)Cc1ccc(C(F)(F)F)cc1 + C=CC: ΔH 12.6 kJ/mol
  broken: C-C in C=CCCOC(=S)Cc1ccc(C(F)(F)F)cc1 320.4, C-H in C 438.0
  formed: C-C in CCOC(=S)Cc1ccc(C(F)(F)F)cc1 380.2, C-H in C=CC 365.6